# Vibrations of O=[N+]([O-])c1ccc([C@@H]2N[C@H]2C(F)F)cc1, C9H8F2N2O2 (calculated, gas phase, harmonic)

Vibrational wavenumbers, cm⁻¹: 29, 48, 56, 67, 96, 159, 182, 230, 280, 331, 370, 418, 441, 484, 514, 531, 551, 630, 646, 699, 713, 762, 816, 846, 858, 872, 890, 920, 969, 988, 1005, 1034, 1051, 1097, 1118, 1125, 1133, 1148, 1178, 1193, 1214, 1240, 1292, 1326, 1344, 1376, 1386, 1395, 1416, 1440, 1495, 1540, 1585, 1654, 1656, 3100, 3164, 3169, 3188, 3205, 3235, 3236, 3514
Zero-point energy: 440.5 kJ/mol
Entropy at 298.15 K (vibrations below 60 cm^-1 counted as 60): 477.5 J/(mol K)
Rotational constants (GHz): 1.877, 0.231, 0.220